**Isomers, calculated (isolated molecules, 298.15 K)**

C12H17NO (±0.6 kcal/mol):

isomer                            enthalpy above the lowest of these (kcal/mol)
CN(C)[C@@H]1CO[C@@H](c2ccccc2)C1  34.8
CCC(CC)NC(=O)c1ccccc1             0.0

C12H14F3N (±0.3 kcal/mol):

isomer                         enthalpy above the lowest of these (kcal/mol)
C/C=C/N(C)Cc1ccc(C(F)(F)F)cc1  0.0
C/C=C\N(C)Cc1ccc(C(F)(F)F)cc1  3.2

C15H18N2S (±0.8 kcal/mol):

isomer                                enthalpy above the lowest of these (kcal/mol)
c1ccc2c(c1)CCS[C@@H](Cc1cn[nH]c1)CC2  20.8
c1ccc2nnc(SCC3CCCCC3)cc2c1            20.8
c1ccc2c(c1)CC(SCNCn1cccc1)C2          19.8
c1cc2c(c(CCCc3csnn3)c1)CCCC2          17.6
C[C@@H]1C[C@H](CCc2cnc3ccccc3n2)CS1   0.0

C12H24F3N3 (±0.3 kcal/mol):

isomer                                         enthalpy above the lowest of these (kcal/mol)
C[C@@H](CN(C)C)[C@H]1CCC[C@](N)(NC(F)(F)F)C1   0.1
C[C@@H](CN(C)C)[C@@H]1CCC[C@](N)(NC(F)(F)F)C1  0.0
C[C@@H](CN(C)C)[C@H]1CCC[C@@](N)(NC(F)(F)F)C1  1.3

C8H10O2 (±0.2 kcal/mol):

isomer                     enthalpy above the lowest of these (kcal/mol)
O=C/C(=C/[C@@H]1CO1)C1CC1  0.0
O=C/C(=C\[C@@H]1CO1)C1CC1  1.6

C7H8BrF3O (±0.2 kcal/mol):

isomer                        enthalpy above the lowest of these (kcal/mol)
C=C[C@@H](Br)OC/C=C/C(F)(F)F  0.0
C=C[C@@H](Br)OC/C=C\C(F)(F)F  2.9